**Heats of reaction, calculated (gas phase, 298.15 K, from a machine-learned potential, ±3 kJ/mol)**

reaction	type	heat of reaction (kJ/mol)	Gibbs energy of reaction (kJ/mol)
CS(=O)(=O)c1ncccc1N + ClCl ⇌ CS(=O)(=O)c1ncc(Cl)cc1N + Cl	chlorination of the aromatic ring	-118.4	-116.6
CC(=O)OC1CCNC1 + ClCl ⇌ CC(=O)OC1CNC(Cl)C1 + Cl	chlorination of a saturated carbon	-151.9	-148.8
CNc1cc(N)on1 + O[N+](=O)[O-] ⇌ CNc1noc(N)c1[N+](=O)[O-] + O	nitration of the aromatic ring with nitric acid	-152.0	-146.7
N#CNC(C(=O)O)c1ccc(C#N)cc1 + ClCl ⇌ N#CNC(C(=O)O)c1ccc(C#N)cc1Cl + Cl	chlorination of the aromatic ring	-114.7	-110.9
Cc1ccc(C2C=C(c3ccco3)C2)cc1 + O[N+](=O)[O-] ⇌ Cc1ccc(C2C=C(c3ccco3)C2)cc1[N+](=O)[O-] + O	nitration of the aromatic ring with nitric acid	-122.6	-112.1
CC(C)(C)CNS(=O)(=O)c1cccc(S)c1 + C ⇌ CC(C)C + CCNS(=O)(=O)c1cccc(S)c1	exchange of groups with methane	23.7	12.5
NCC(Nc1ccc2c(c1)NCC(C=O)C2)C(F)(F)F + O[N+](=O)[O-] ⇌ NCC(Nc1cc2c(cc1[N+](=O)[O-])CC(C=O)CN2)C(F)(F)F + O	nitration of the aromatic ring with nitric acid	-136.5	-130.2
CC(CN(C)C)C1CC1 + ClCl ⇌ CC(C1CC1)C(Cl)N(C)C + Cl	chlorination of a saturated carbon	-145.9	-142.3